Computed acidities (gas phase, 298.15 K, machine-learned potential, ±2 kJ/mol)

CC(=O)Nc1ccc[nH]1

ion formed	atom	deprotonation enthalpy (kJ/mol)
CC(=O)[N-]c1ccc[nH]1	N	1441.8
CC(=O)Nc1ccc[n-]1	N	1461.2
[CH2-]C(=O)Nc1ccc[nH]1	C	1525.7

CC(=O)Oc1ccc(-c2ccc(C)cc2)[nH]1

ion formed	atom	deprotonation enthalpy (kJ/mol)
CC(=O)Oc1ccc(-c2ccc(C)cc2)[n-]1	N	1416.4
[CH2-]C(=O)Oc1ccc(-c2ccc(C)cc2)[nH]1	C	1480.0